Reaction thermochemistry (computed, gas phase, 298.15 K, from a machine-learned potential, ±0.6 kcal/mol):

| reaction | ΔH (kcal/mol) |
| --- | --- |
| BrC=CC1CO1 + O (water) → OC(Br)CC1CO1 | -15.8 |
| BrC=CC1CO1 + C=CC=C (1,3-butadiene) → BrC1CC=CCC1C1CO1 | -43.3 |
| BrC=CC1CO1 + C (methane) → C=CBr + CC1CO1 (methyloxirane) | 4.3 |
| BrC=CC1CO1 + ClCl (chlorine) → ClC1(C=CBr)CO1 + Cl (hydrogen chloride) | -29.7 |
| BrC=Cc1cccs1 + BrBr (bromine) → BrC(Br)C(Br)c1cccs1 | -20.2 |
| BrC=Cc1cccs1 + C=CC=C (1,3-butadiene) → BrC1CC=CCC1c1cccs1 | -39.9 |
| BrC=Cc1cccs1 + Cl (hydrogen chloride) → ClC(Br)Cc1cccs1 | -10.2 |
| BrC=Cc1cccs1 + ClCl (chlorine) → Clc1ccc(C=CBr)s1 + Cl (hydrogen chloride) | -25.6 |